Calculated electron affinities of radicals (isolated molecules, 298.15 K, machine-learned potential, ±0.02 eV)

| radical | anion | electron affinity (eV) |
| --- | --- | --- |
| CN(C)C1CCCC1[NH] | CN(C)C1CCCC1[NH-] | 0.946 |
| CCC1CCCC1[S] | CCC1CCCC1[S-] | 2.161 |